Computed bond strengths of COC(=O)c1cc(Cl)cc(N)n1 (gas phase, 298.15 K, machine-learned potential, ±2 kJ/mol):

bond: radicals formed; bond dissociation enthalpy (kJ/mol)
C-H: COC(=O)c1[c]c(Cl)cc(N)n1 + [H]; 492
C-H: COC(=O)c1cc(Cl)[c]c(N)n1 + [H]; 481
C-N: COC(=O)c1cc(Cl)c[c]n1 + [NH2]; 444
C-O: C[O] + Nc1cc(Cl)cc([C]=O)n1; 421
C-C: CO[C]=O + Nc1cc(Cl)c[c]n1; 419
C-H: [CH2]OC(=O)c1cc(Cl)cc(N)n1 + [H]; 415
N-H: COC(=O)c1cc(Cl)cc([NH])n1 + [H]; 405
C-Cl: COC(=O)c1c[c]cc(N)n1 + [Cl]; 403
C-O: [CH3] + Nc1cc(Cl)cc(C([O])=O)n1; 366